Vibrations (computed, isolated molecules, harmonic):

C=CCC(=C=O)S(C)(=O)=O, C6H8O3S:

Frequencies (harmonic, cm-1): 42, 65, 87, 131, 137, 202, 227, 248, 324, 368, 397, 411, 457, 512, 570, 589, 610, 748, 783, 886, 952, 954, 981, 984, 1020, 1078, 1152, 1185, 1254, 1314, 1330, 1354, 1377, 1395, 1455, 1460, 1467, 1476, 1692, 2198, 3048, 3061, 3101, 3144, 3154, 3167, 3180, 3240
Zero-point energy: 353 kJ/mol
Entropy at 298.15 K (vibrations below 60 cm^-1 counted as 60): 434.4 J/(mol K)
Rotational constants (GHz): 1.431, 1.055, 0.732

C=CCC(=C=O)c1ccncc1, C10H9NO:

Frequencies (harmonic, cm-1): 39, 70, 90, 116, 130, 194, 247, 345, 379, 385, 433, 516, 533, 558, 604, 676, 688, 742, 752, 826, 867, 908, 935, 949, 975, 1002, 1007, 1017, 1043, 1090, 1099, 1118, 1220, 1248, 1251, 1292, 1324, 1357, 1366, 1414, 1448, 1453, 1480, 1535, 1598, 1642, 1695, 2171, 3026, 3064, 3146, 3157, 3167, 3172, 3184, 3209, 3243
Zero-point energy: 432 kJ/mol
Entropy at 298.15 K (vibrations below 60 cm^-1 counted as 60): 432.2 J/(mol K)
Rotational constants (GHz): 1.379, 0.735, 0.533

C=CCCC(=C=O)C(C)(C)C, C10H16O:

Frequencies (harmonic, cm-1): 32, 45, 88, 98, 140, 169, 195, 237, 270, 282, 300, 323, 344, 353, 421, 430, 452, 472, 532, 625, 646, 702, 838, 859, 936, 941, 944, 954, 961, 970, 1014, 1030, 1048, 1056, 1108, 1144, 1237, 1243, 1249, 1251, 1288, 1323, 1354, 1370, 1395, 1398, 1410, 1428, 1462, 1484, 1489, 1494, 1495, 1502, 1508, 1514, 1524, 1696, 2162, 3019, 3027, 3027, 3028, 3032, 3056, 3072, 3102, 3105, 3106, 3112, 3113, 3116, 3135, 3148, 3237
Zero-point energy: 620 kJ/mol
Entropy at 298.15 K (vibrations below 60 cm^-1 counted as 60): 467.8 J/(mol K)
Rotational constants (GHz): 1.672, 0.725, 0.630

C=CCCC(=C=O)C(C)C, C9H14O:

Frequencies (harmonic, cm-1): 39, 53, 69, 93, 146, 169, 208, 245, 276, 307, 351, 393, 410, 437, 491, 549, 640, 676, 681, 841, 892, 931, 933, 944, 963, 975, 1015, 1038, 1070, 1119, 1145, 1177, 1231, 1238, 1249, 1321, 1339, 1346, 1360, 1365, 1402, 1420, 1430, 1459, 1484, 1493, 1496, 1501, 1511, 1519, 1695, 2167, 3008, 3026, 3031, 3033, 3035, 3069, 3083, 3105, 3109, 3111, 3118, 3136, 3144, 3234
Zero-point energy: 548 kJ/mol
Entropy at 298.15 K (vibrations below 60 cm^-1 counted as 60): 448.5 J/(mol K)
Rotational constants (GHz): 1.450, 0.958, 0.804

C=CCCC(=C=O)C=O, C7H8O2:

Frequencies (harmonic, cm-1): 25, 63, 87, 143, 155, 215, 261, 321, 424, 459, 555, 566, 646, 664, 766, 856, 941, 948, 967, 1001, 1020, 1036, 1109, 1219, 1247, 1285, 1323, 1336, 1368, 1369, 1456, 1458, 1476, 1496, 1694, 1720, 2177, 2952, 3041, 3055, 3096, 3112, 3135, 3145, 3236
Zero-point energy: 351 kJ/mol
Entropy at 298.15 K (vibrations below 60 cm^-1 counted as 60): 407.1 J/(mol K)
Rotational constants (GHz): 1.776, 1.370, 0.965

C=CCCC(=C=O)N(C)C, C8H13NO:

Frequencies (harmonic, cm-1): 28, 41, 62, 85, 139, 156, 209, 255, 269, 303, 349, 399, 423, 436, 478, 562, 647, 678, 692, 836, 913, 936, 961, 981, 1018, 1036, 1063, 1096, 1121, 1186, 1202, 1226, 1239, 1252, 1320, 1322, 1343, 1370, 1414, 1442, 1455, 1467, 1480, 1490, 1491, 1503, 1505, 1523, 1694, 2148, 2948, 2970, 3022, 3037, 3070, 3080, 3080, 3097, 3127, 3133, 3134, 3143, 3233
Zero-point energy: 516 kJ/mol
Entropy at 298.15 K (vibrations below 60 cm^-1 counted as 60): 449.4 J/(mol K)
Rotational constants (GHz): 1.523, 0.972, 0.865